## Deprotonation enthalpies, computed (gas phase, 298.15 K, machine-learned potential, ±0.02 eV)

### C#Cc1cccc(OC)c1

ion formed,atom,deprotonation enthalpy (eV)
[C-]#Cc1cccc(OC)c1,C,16.070

### CC(C)(C)c1cc(C(N)=O)on1

ion formed,atom,deprotonation enthalpy (eV)
CC(C)(C)c1cc(C([NH-])=O)on1,N,15.229

### CC(C)(C)CN(C=O)C[N+](=O)[O-]

ion formed,atom,deprotonation enthalpy (eV)
CC(C)(C)CN(C=O)[CH-][N+](=O)[O-],C,14.906

### FNC(=S)Nc1ccco1

ion formed,atom,deprotonation enthalpy (eV)
F[N-]C(=S)Nc1ccco1,N,14.081
FNC(=S)[N-]c1ccco1,N,14.211

### N#CCNS(=O)(=O)C[N+](=O)[O-]

ion formed,atom,deprotonation enthalpy (eV)
N#CCNS(=O)(=O)[CH-][N+](=O)[O-],C,13.896
N#CC[N-]S(=O)(=O)C[N+](=O)[O-],N,13.937
N#C[CH-]NS(=O)(=O)C[N+](=O)[O-],C,14.916

### CC(C)CC(=O)c1cccc(C(C)C)c1

ion formed,atom,deprotonation enthalpy (eV)
CC(C)[CH-]C(=O)c1cccc(C(C)C)c1,C,15.578